Vibrations, computed (isolated molecules, harmonic):

C#C[C@H]1C[C@@H](Cc2ccccc2)C(=O)O1, C13H12O2

Vibrational wavenumbers, cm⁻¹: 31, 39, 81, 96, 113, 152, 200, 237, 255, 354, 403, 413, 445, 466, 501, 537, 585, 616, 628, 645, 653, 688, 714, 733, 768, 788, 827, 866, 898, 914, 938, 993, 1010, 1012, 1018, 1034, 1052, 1062, 1076, 1099, 1120, 1173, 1183, 1200, 1203, 1233, 1240, 1259, 1323, 1343, 1346, 1352, 1371, 1389, 1397, 1487, 1490, 1502, 1534, 1632, 1654, 1846, 2187, 3025, 3047, 3053, 3077, 3102, 3138, 3164, 3183, 3191, 3199, 3208, 3462
Zero-point energy: 136.2 kcal/mol
Entropy at 298.15 K (vibrations below 60 cm^-1 counted as 60): 472.3 J/(mol K)
Rotational constants (GHz): 0.887, 0.443, 0.377

C#C[C@H]1C[C@H](Cc2ccccc2)OC1=O, C13H12O2

Vibrational wavenumbers, cm⁻¹: 47, 51, 65, 104, 125, 131, 210, 251, 282, 369, 396, 416, 440, 471, 502, 522, 571, 615, 629, 654, 659, 694, 716, 746, 765, 812, 839, 866, 874, 922, 937, 985, 992, 1010, 1018, 1035, 1050, 1059, 1069, 1094, 1110, 1174, 1181, 1189, 1202, 1222, 1235, 1285, 1294, 1328, 1339, 1362, 1367, 1388, 1406, 1481, 1489, 1500, 1533, 1630, 1653, 1854, 2185, 3046, 3050, 3079, 3092, 3098, 3137, 3167, 3182, 3190, 3199, 3210, 3465
Zero-point energy: 136.3 kcal/mol
Entropy at 298.15 K (vibrations below 60 cm^-1 counted as 60): 470.9 J/(mol K)
Rotational constants (GHz): 0.900, 0.493, 0.449

C#C[C@H]1C[C@H](Cl)OC1=O, C6H5ClO2

Vibrational wavenumbers, cm⁻¹: 72, 100, 126, 200, 329, 381, 392, 474, 530, 573, 664, 668, 678, 716, 774, 818, 962, 992, 1024, 1079, 1110, 1144, 1190, 1278, 1292, 1309, 1358, 1380, 1493, 1884, 2191, 3052, 3081, 3165, 3168, 3464
Zero-point energy: 61.6 kcal/mol
Entropy at 298.15 K (vibrations below 60 cm^-1 counted as 60): 378.5 J/(mol K)
Rotational constants (GHz): 2.662, 0.955, 0.790